Relaxed molecules: calculated positions (Å); atoms in the order of the SMILES, hydrogens last

C#CC[C@@H]1C(=O)N[C@@H]1COC

atom x y z
C1 -2.040 -1.291 -2.472
C2 -1.493 -1.601 -1.443
C3 -0.795 -1.958 -0.210
C4 0.672 -1.554 -0.240
C5 1.424 -1.730 1.092
O6 1.616 -2.645 1.849
N7 1.785 -0.413 1.099
C8 1.072 -0.053 -0.128
C9 -0.021 0.962 0.078
O10 0.607 2.174 0.433
C11 -0.339 3.191 0.680
H12 -2.532 -1.031 -3.376
H13 -1.301 -1.503 0.642
H14 -0.846 -3.037 -0.059
H15 1.184 -2.052 -1.062
H16 2.305 0.144 1.757
H17 1.739 0.285 -0.920
H18 -0.605 1.080 -0.841
H19 -0.697 0.642 0.879
H20 -0.954 3.379 -0.205
H21 0.212 4.092 0.932
H22 -0.995 2.923 1.514

Double bond: C5=O6
Triple bond: C1#C2

Angles: C1–C2–C3 178°, C2–C3–C4 112°, C3–C4–C5 115°, C3–C4–C8 120°, C5–C4–C8 86°, C4–C5–O6 135°, C4–C5–N7 91°, O6–C5–N7 133°, C5–N7–C8 96°, C4–C8–N7 87°, C4–C8–C9 118°, N7–C8–C9 114°, C8–C9–O10 107°, C9–O10–C11 111°

CC(C)[C@@H](O)[C@@H](O)CCO

atom x y z
C1 -0.758 2.156 0.457
C2 -1.054 0.785 1.053
C3 -1.636 0.930 2.454
C4 0.194 -0.084 1.096
O5 -0.173 -1.351 1.623
C6 0.885 -0.278 -0.247
O7 1.966 -1.171 0.026
C8 -0.047 -0.836 -1.322
C9 0.706 -1.504 -2.453
O10 1.796 -0.654 -2.827
H11 -0.460 2.103 -0.589
H12 -1.642 2.792 0.519
H13 0.043 2.651 1.010
H14 -1.792 0.273 0.428
H15 -1.846 -0.041 2.895
H16 -0.931 1.455 3.103
H17 -2.558 1.510 2.427
H18 0.924 0.391 1.765
H19 0.608 -1.906 1.552
H20 1.293 0.678 -0.580
H21 2.531 -1.161 -0.752
H22 -0.653 -0.019 -1.716
H23 -0.721 -1.569 -0.876
H24 1.089 -2.472 -2.124
H25 0.040 -1.667 -3.302
H26 2.201 -1.011 -3.618

Angles: C1–C2–C3 110°, C1–C2–C4 111°, C3–C2–C4 110°, C2–C4–O5 108°, C2–C4–C6 115°, O5–C4–C6 109°, C4–C6–O7 105°, C4–C6–C8 113°, O7–C6–C8 112°, C6–C8–C9 113°, C8–C9–O10 108°

C4 [C@@H]: H18, O5, C6 clockwise seen from C2
C6 [C@@H]: H20, O7, C8 clockwise seen from C4

COc1ccc(C(O)(O)C[S@@](C)=O)cc1

atom x y z
C1 0.016 2.205 -4.579
O2 0.929 1.338 -3.933
C3 0.517 0.765 -2.773
C4 -0.722 0.987 -2.181
C5 -1.037 0.345 -0.982
C6 -0.137 -0.518 -0.376
C7 -0.456 -1.195 0.941
O8 0.045 -2.518 0.972
O9 -1.835 -1.172 1.120
C10 0.268 -0.480 2.088
S11 0.030 -1.389 3.634
C12 0.540 -0.053 4.717
O13 -1.450 -1.512 3.806
C14 1.105 -0.732 -0.982
C15 1.432 -0.100 -2.166
H16 -0.899 1.679 -4.855
H17 0.518 2.554 -5.474
H18 -0.233 3.057 -3.944
H19 -1.447 1.645 -2.633
H20 -2.001 0.510 -0.523
H21 -0.476 -3.024 0.342
H22 -2.006 -1.387 2.054
H23 -0.140 0.523 2.200
H24 1.339 -0.436 1.895
H25 -0.115 0.800 4.554
H26 1.579 0.200 4.514
H27 0.438 -0.418 5.736
H28 1.809 -1.414 -0.525
H29 2.386 -0.263 -2.647

Double bond: S11=O13
Aromatic bonds: C3:C4, C3:C15, C4:C5, C5:C6, C6:C14, C14:C15

Angles: C1–O2–C3 117°, O2–C3–C4 125°, O2–C3–C15 116°, C4–C3–C15 120°, C3–C4–C5 120°, C4–C5–C6 121°, C5–C6–C7 121°, C5–C6–C14 119°, C7–C6–C14 120°, C6–C7–O8 111°, C6–C7–O9 108°, C6–C7–C10 110°, O8–C7–O9 111°, O8–C7–C10 105°, O9–C7–C10 111°, C7–C10–S11 110°, C10–S11–C12 96°, C10–S11–O13 106°, C12–S11–O13 106°, C6–C14–C15 121°, C3–C15–C14 120°

COCCCF

atom x y z
C1 -0.015 -0.765 2.190
O2 -0.118 0.145 1.119
C3 0.684 -0.247 0.025
C4 0.453 0.732 -1.104
C5 -0.964 0.688 -1.621
F6 -1.210 -0.560 -2.190
H7 -0.364 -1.760 1.897
H8 1.019 -0.847 2.540
H9 -0.636 -0.390 2.997
H10 1.740 -0.251 0.318
H11 0.418 -1.262 -0.291
H12 0.663 1.743 -0.750
H13 1.141 0.512 -1.921
H14 -1.130 1.436 -2.395
H15 -1.680 0.824 -0.814

Angles: C1–O2–C3 112°, O2–C3–C4 108°, C3–C4–C5 112°, C4–C5–F6 109°

C=C(C)C(=C)/C=C/Cc1ccccc1

atom x y z
C1 0.665 -2.410 1.232
C2 -0.219 -2.822 0.313
C3 -0.774 -4.216 0.357
C4 -0.669 -1.927 -0.772
C5 -1.445 -2.372 -1.776
C6 -0.267 -0.508 -0.714
C7 0.152 0.189 -1.772
C8 0.528 1.647 -1.763
C9 0.495 2.282 -0.402
C10 -0.672 2.868 0.086
C11 -0.714 3.416 1.364
C12 0.417 3.383 2.174
C13 1.586 2.800 1.697
C14 1.622 2.253 0.419
H15 0.985 -3.073 2.024
H16 1.093 -1.419 1.212
H17 -1.864 -4.204 0.394
H18 -0.485 -4.785 -0.529
H19 -0.405 -4.745 1.233
H20 -1.802 -1.692 -2.536
H21 -1.742 -3.407 -1.854
H22 -0.323 -0.021 0.253
H23 0.244 -0.316 -2.729
H24 -0.146 2.184 -2.436
H25 1.527 1.752 -2.193
H26 -1.555 2.892 -0.541
H27 -1.625 3.870 1.727
H28 0.389 3.810 3.166
H29 2.470 2.773 2.318
H30 2.533 1.799 0.050

Double bonds: C1=C2, C4=C5, C6=C7
Aromatic bonds: C9:C10, C9:C14, C10:C11, C11:C12, C12:C13, C13:C14

Angles: C1–C2–C3 121°, C1–C2–C4 121°, C3–C2–C4 118°, C2–C4–C5 122°, C2–C4–C6 118°, C5–C4–C6 120°, C4–C6–C7 124°, C6–C7–C8 125°, C7–C8–C9 114°, C8–C9–C10 121°, C8–C9–C14 120°, C10–C9–C14 119°, C9–C10–C11 121°, C10–C11–C12 120°, C11–C12–C13 120°, C12–C13–C14 120°, C9–C14–C13 121°

C6=C7 E: C4 and C8 on opposite sides

C[C@@H]1C(=O)N[C@H]1C=O

atom x y z
C1 -1.851 0.391 -0.033
C2 -0.543 -0.350 -0.200
C3 -0.061 -1.150 1.021
O4 -0.518 -2.015 1.714
N5 1.128 -0.456 1.052
C6 0.771 0.474 -0.018
C7 1.687 0.425 -1.208
O8 1.944 1.382 -1.894
H9 -2.674 -0.319 0.033
H10 -1.843 0.986 0.879
H11 -2.032 1.054 -0.877
H12 -0.533 -0.957 -1.106
H13 1.825 -0.392 1.776
H14 0.603 1.504 0.294
H15 2.096 -0.578 -1.431

Double bonds: C3=O4, C7=O8

Angles: C1–C2–C3 116°, C1–C2–C6 117°, C3–C2–C6 85°, C2–C3–O4 136°, C2–C3–N5 92°, O4–C3–N5 133°, C3–N5–C6 95°, C2–C6–N5 87°, C2–C6–C7 114°, N5–C6–C7 114°, C6–C7–O8 124°

NCOO

atom x y z
N1 0.740 -0.596 -0.956
C2 0.583 0.371 0.076
O3 -0.742 0.872 0.262
O4 -1.529 -0.256 0.729
H5 0.220 -1.434 -0.738
H6 0.408 -0.240 -1.841
H7 1.140 1.275 -0.165
H8 0.933 -0.047 1.018
H9 -1.751 0.054 1.614

Angles: N1–C2–O3 116°, C2–O3–O4 106°

COC/C(=N/O)C(C)(C)C

atom x y z
C1 -0.103 1.153 -2.724
O2 0.222 1.767 -1.493
C3 1.248 1.078 -0.800
C4 0.751 -0.219 -0.205
N5 1.226 -1.234 -0.827
O6 0.749 -2.469 -0.357
C7 -0.255 -0.217 0.942
C8 -1.597 -0.752 0.427
C9 0.249 -1.071 2.112
C10 -0.474 1.203 1.470
H11 -0.487 0.140 -2.584
H12 -0.868 1.769 -3.188
H13 0.773 1.106 -3.378
H14 1.591 1.756 -0.023
H15 2.080 0.852 -1.472
H16 1.212 -3.085 -0.929
H17 -1.989 -0.105 -0.359
H18 -2.318 -0.761 1.246
H19 -1.500 -1.761 0.039
H20 -0.453 -0.974 2.942
H21 0.336 -2.119 1.850
H22 1.222 -0.716 2.454
H23 -0.805 1.882 0.687
H24 -1.241 1.170 2.245
H25 0.432 1.607 1.923

Double bond: C4=N5

Angles: C1–O2–C3 112°, O2–C3–C4 112°, C3–C4–N5 112°, C3–C4–C7 121°, N5–C4–C7 128°, C4–N5–O6 114°, C4–C7–C8 109°, C4–C7–C9 111°, C4–C7–C10 111°, C8–C7–C9 110°, C8–C7–C10 108°, C9–C7–C10 107°

C4=N5 E: C3 and O6 on opposite sides